A relaxed molecule, calculated positions (Å). Atoms in the order of the SMILES, hydrogens last

Positions:
C1 5.350 0.830 -1.912
O2 4.196 1.639 -2.025
C3 3.055 1.161 -1.462
C4 2.950 -0.064 -0.811
C5 1.726 -0.447 -0.264
C6 0.599 0.364 -0.355
C7 -0.688 -0.054 0.234
C8 -1.897 0.209 -0.417
C9 -3.102 -0.194 0.141
C10 -3.155 -0.870 1.365
B11 -4.497 -1.335 2.016
O12 -5.719 -1.238 1.407
O13 -4.457 -1.874 3.265
C14 -1.939 -1.122 2.013
C15 -0.731 -0.725 1.460
C16 0.726 1.589 -1.023
C17 1.933 1.987 -1.567
H18 5.602 0.645 -0.867
H19 5.215 -0.123 -2.425
H20 6.152 1.385 -2.386
H21 3.795 -0.727 -0.729
H22 1.652 -1.410 0.223
H23 -1.888 0.711 -1.375
H24 -4.014 0.028 -0.402
H25 -5.681 -0.874 0.523
H26 -5.331 -2.129 3.566
H27 -1.951 -1.632 2.967
H28 0.192 -0.913 1.993
H29 -0.128 2.249 -1.091
H30 2.035 2.938 -2.068

Bonds of each atom but hydrogen, with their lengths:
C1: O2 1.414, H18 1.091, H19 1.091, H20 1.084
O2: C1 1.414, C3 1.359
C3: O2 1.359, C4 1.391, C17 1.397
C4: C3 1.391, C5 1.394, H21 1.077
C5: C4 1.394, C6 1.391, H22 1.082
C6: C5 1.391, C7 1.476, C16 1.401
C7: C6 1.476, C8 1.398, C15 1.398
C8: C7 1.398, C9 1.388, H23 1.082
C9: C8 1.388, C10 1.399, H24 1.084
C10: C9 1.399, B11 1.562, C14 1.401
B11: C10 1.562, O12 1.369, O13 1.361
O12: B11 1.369, H25 0.957
O13: B11 1.361, H26 0.959
C14: C10 1.401, C15 1.387, H27 1.082
C15: C7 1.398, C14 1.387, H28 1.082
C16: C6 1.401, C17 1.382, H29 1.081
C17: C3 1.397, C16 1.382, H30 1.080

Aromatic bonds: C3:C4, C3:C17, C4:C5, C5:C6, C6:C16, C7:C8, C7:C15, C8:C9, C9:C10, C10:C14, C14:C15, C16:C17

SMILES: COc1ccc(-c2ccc(B(O)O)cc2)cc1